Geometry (computed, gas phase, Å, at the energy minimum)

31
C11H17NO2
C -0.147 -0.086 0.393
H 2.188 1.376 1.191
H -0.366 0.145 -3.572
C -1.145 -0.607 2.709
C -0.502 0.427 1.796
H 2.349 -0.890 1.737
H -1.182 1.275 1.682
C -1.382 1.554 -2.442
H 1.340 1.473 -2.342
O 0.738 -1.222 0.474
N -2.055 2.489 -2.341
C 0.829 0.645 -1.850
H -2.127 -1.070 -2.299
C 2.080 0.749 0.309
H 1.443 -0.248 -1.992
H -2.157 0.243 -0.237
H 2.733 -1.342 0.068
C 2.073 -0.742 0.691
C 0.713 0.945 -0.355
H -1.408 -0.135 3.655
C -1.179 -0.826 -1.820
H 2.895 0.992 -0.371
H 0.320 1.952 -0.207
C -1.402 -0.539 -0.344
O -0.271 -1.676 3.024
C -0.519 0.367 -2.516
H -1.792 -1.430 0.146
H 0.125 -1.953 2.190
H 0.397 0.800 2.291
H -0.514 -1.683 -1.937
H -2.074 -0.984 2.269

Structure: N#C[C@@H]1CC[C@@]2(CCO)OCC[C@H]2C1

31
C11H17NO2
C -1.417 -2.043 1.834
C 0.727 0.879 0.376
C 1.209 1.241 -1.023
C 1.810 0.019 -1.739
H 0.469 3.016 0.795
C 0.971 -1.261 -1.492
H -2.582 -0.529 1.928
H 0.648 -1.845 1.285
H 0.377 1.627 -1.614
H 0.055 1.944 2.142
C 1.925 0.303 -3.171
C 0.028 2.055 1.058
H 2.824 -0.142 -1.367
H 1.577 0.526 0.966
O -2.443 -1.311 2.474
C -0.429 -0.915 -1.002
H -1.040 -1.815 -0.932
H 1.952 2.036 -0.971
H 0.922 -1.855 -2.402
C -1.398 1.900 0.564
H 1.479 -1.873 -0.746
H -0.926 -0.258 -1.719
O -1.626 0.494 0.554
H -1.521 2.307 -0.444
C -0.197 -1.189 1.513
H -1.129 -2.833 2.525
H -1.796 -2.528 0.928
H -2.142 2.355 1.215
C -0.377 -0.209 0.353
N 1.986 0.534 -4.303
H 0.065 -0.628 2.414

Structure: N#C[C@@H]1CC[C@]2(CCO)OCC[C@@H]2C1

31
C11H14F3NO2
H -0.425 0.192 2.516
F 1.364 -2.847 1.453
F -0.565 -3.789 1.435
C -1.053 1.808 1.246
H -1.773 -0.433 -0.919
H 1.783 -0.420 1.440
O -0.736 1.341 -1.103
H -0.424 -0.340 -2.998
F -0.183 -2.121 2.743
C -1.575 1.992 -0.172
O -0.412 -1.847 0.531
C 2.124 -0.718 -0.689
H -2.593 1.588 -0.248
H 2.041 -0.761 -2.846
C 1.511 -0.291 -2.017
C -0.131 -0.414 0.458
H -1.899 -0.136 1.616
C -1.624 3.413 -0.541
C -0.909 0.321 1.550
C 0.037 -0.674 -2.069
H 1.455 0.978 0.434
H -0.096 2.324 1.330
N -1.670 4.541 -0.787
C -0.737 -0.070 -0.915
C 1.362 -0.108 0.483
H 1.610 0.789 -2.142
H -0.069 -1.758 -2.016
H -1.739 2.271 1.955
H 3.168 -0.408 -0.634
C 0.047 -2.617 1.521
H 2.111 -1.805 -0.614

Structure: N#C[C@@H]1CC[C@]2(OC(F)(F)F)CCCC[C@@H]2O1

31
C11H14F3NO2
C 0.427 1.003 -0.114
F -1.082 -2.122 2.288
F -2.147 -2.323 0.440
H 1.774 -1.382 -0.364
O 0.976 1.431 1.125
O -1.182 -0.357 0.920
C -1.237 1.592 -1.875
H -2.054 -0.132 -2.886
H 0.234 -0.724 -2.120
C 3.201 0.764 0.608
H 2.539 -1.416 1.980
H 0.666 -2.371 0.567
H 2.378 1.056 2.505
H -2.053 2.267 -2.132
C 1.663 -0.825 1.714
H 0.956 -0.876 2.538
H -0.470 1.716 -2.645
C 1.027 -1.352 0.432
H -0.213 2.981 -0.560
C -1.805 -1.438 1.386
N 4.071 0.831 -0.151
C -0.616 -0.804 -1.436
C 2.062 0.639 1.551
C -0.652 1.984 -0.520
H -1.425 1.991 0.248
H 1.220 1.004 -0.874
C -0.093 -0.438 -0.049
H -2.583 0.039 -1.223
H -0.943 -1.841 -1.458
F -2.914 -1.042 1.992
C -1.722 0.145 -1.886

Structure: N#C[C@@H]1CC[C@]2(OC(F)(F)F)CCCC[C@H]2O1

39
C14H20N2O3
H 1.830 3.028 1.764
C 0.336 -0.274 0.155
C -1.791 0.228 -1.942
C 1.521 0.909 2.083
C 1.453 -0.327 1.214
H -2.409 0.592 -2.763
H 2.393 -0.391 0.656
H -0.424 1.758 -2.539
H -3.129 0.888 -0.408
C 1.209 -1.668 1.899
N 1.591 0.678 -1.742
C 1.840 2.101 1.190
H -0.319 -1.993 -1.106
C 0.464 0.979 -0.762
H 2.120 -2.053 2.353
H -1.847 -1.801 0.178
H -1.314 2.109 -1.082
H 2.289 0.786 2.849
H 1.064 3.035 -0.609
H -0.141 2.503 0.548
H 2.837 1.988 0.770
C -2.048 -0.761 0.432
N -4.727 -1.576 -1.509
O -0.888 -0.098 0.883
H -1.308 -0.678 -2.300
C 0.669 -2.587 0.779
H 0.566 1.051 2.595
C 0.486 -1.675 -0.450
H -2.733 -0.756 1.278
H -0.276 -3.040 1.074
H 1.393 -1.683 -1.051
C -3.854 -0.893 -1.181
H 0.470 -1.547 2.690
C -2.722 -0.064 -0.757
H 1.353 -3.401 0.550
O 1.292 0.088 -2.770
C -0.779 1.318 -1.609
C 0.804 2.227 0.078
O 2.730 0.999 -1.440

Structure: N#C[C@@H]1CC[C@@]2([N+](=O)[O-])CCC[C@H]3CCC[C@@]32OC1

39
C14H20N2O3
H -1.412 3.492 0.118
H 3.162 -0.980 0.244
C 1.517 -2.383 0.250
H -1.967 2.098 1.015
C 2.598 -3.372 0.240
C 0.118 1.002 2.509
H -1.229 -2.099 -1.839
H -2.504 -0.060 -2.057
H 2.139 -0.866 1.674
H -3.133 2.183 -1.142
O -0.179 -0.569 -3.333
O 0.635 1.229 -2.469
H 0.262 3.151 2.047
H 0.583 -3.472 -1.330
C -2.093 1.857 -1.116
C -0.623 -0.221 -1.048
N 0.025 0.179 -2.388
H -0.065 -1.061 1.772
H 1.351 -2.000 -1.872
H 0.835 -2.691 1.045
C 0.602 2.193 1.657
H 1.689 2.216 1.623
H 0.923 0.611 3.128
O 1.541 0.103 -0.060
C 0.155 0.400 0.129
C 0.743 -2.425 -1.074
C -1.402 2.401 0.128
H -1.613 2.259 -2.010
H -2.619 -0.073 -0.309
H -1.462 -0.072 1.469
C 0.050 1.931 0.255
H 0.656 2.400 -0.513
C -0.626 -1.746 -1.006
H -1.143 -2.044 -0.091
H -0.688 1.288 3.184
C -0.375 -0.056 1.503
N 3.466 -4.137 0.228
C -2.049 0.333 -1.147
C 2.131 -0.999 0.588

Structure: N#C[C@@H]1CC[C@@]2([N+](=O)[O-])CCC[C@H]3CCC[C@]32OC1